Computed bond lengths and angles of CCCC(=O)O[C@@H](C)COC (isolated molecules, atoms numbered as in the SMILES, hydrogens last)

bond,length (Å)
C1-C2,1.522
C2-C3,1.521
C3-C4,1.507
C4=O5,1.204
C4-O6,1.346
O6-C7,1.443
C7-C8,1.511
C7-C9,1.513
C9-O10,1.406
O10-C11,1.409
C1-H12,1.091
C1-H13,1.089
C1-H14,1.089
C2-H15,1.091
C2-H16,1.090
C3-H17,1.091
C3-H18,1.092
C7-H19,1.089
C8-H20,1.090
C8-H21,1.088
C8-H22,1.087
C9-H23,1.096
C9-H24,1.097
C11-H25,1.094
C11-H26,1.086
C11-H27,1.094

angle,value (degrees)
C1-C2-C3,112.4
C2-C3-C4,112.8
C3-C4-O5,125.3
C3-C4-O6,111.0
O5-C4-O6,123.7
C4-O6-C7,116.1
O6-C7-C8,110.2
O6-C7-C9,104.3
C8-C7-C9,113.1
C7-C9-O10,108.0
C9-O10-C11,111.4